**Calculated conformers (gas phase, atoms numbered as in the SMILES, hydrogens last, ±0.1 kcal/mol)**

CC#Cc1cccc(Cc2ccncc2)c1

| conformer | shape | energy above the lowest (kcal/mol) |
| --- | --- | --- |
| 1 | C7-C8-C9-C10 -109°; C8-C9-C10-C11 35° | 0.00 |
| 2 | C7-C8-C9-C10 58°; C8-C9-C10-C11 -114° | 0.00 |
| 3 | C7-C8-C9-C10 68°; C8-C9-C10-C11 64° | 0.01 |
| 4 | C7-C8-C9-C10 -122°; C8-C9-C10-C11 -129° | 0.02 |
| 5 | C7-C8-C9-C10 -113°; C8-C9-C10-C11 -118° | 0.08 |

COCBCCC(=O)O

| conformer | shape | energy above the lowest (kcal/mol) |
| --- | --- | --- |
| 1 | C1-O2-C3-B4 -179°; O2-C3-B4-C5 2°; C3-B4-C5-C6 -168°; B4-C5-C6-C7 -178°; C5-C6-C7-O8 -107° | 0.00 |
| 2 | C1-O2-C3-B4 -73°; O2-C3-B4-C5 -172°; C3-B4-C5-C6 -149°; B4-C5-C6-C7 -174°; C5-C6-C7-O8 -107° | 2.86 |